Bond strengths, calculated (gas phase, 298.15 K, some bonds left out, ±1.9 kJ/mol)

CSC1CCCC(N)C1:

bond: radicals formed | bond dissociation enthalpy (kJ/mol)
- N-H: CSC1CCCC([NH])C1 + hydrogen atom, [H] | 421.1
- C-H: CSC1[CH]C(N)CCC1 + hydrogen atom, [H] | 420.4
- C-H: CSC1CC[CH]C(N)C1 + hydrogen atom, [H] | 417.2
- C-H: CSC1[CH]CCC(N)C1 + hydrogen atom, [H] | 416.4
- C-H: CSC1C[CH]CC(N)C1 + hydrogen atom, [H] | 413.9
- C-H: [CH2]SC1CCCC(N)C1 + hydrogen atom, [H] | 391.0
- C-H: CS[C]1CCCC(N)C1 + hydrogen atom, [H] | 386.7
- C-H: CSC1CCC[C](N)C1 + hydrogen atom, [H] | 380.7
- C-N: CSC1C[CH]CCC1 + amino radical, [NH2] | 362.1
- C-S: methyl radical, [CH3] + NC1CCCC([S])C1 | 307.4
- C-S: C[S] + NC1C[CH]CCC1 | 303.2

C#CC(C)CCCC:

- C-H: [C]#CC(C)CCCC + hydrogen atom, [H] | 556.5
- C-C: [C]#C + C[CH]CCCC | 518.3
- C-H: C#CC([CH2])CCCC + hydrogen atom, [H] | 429.4
- C-H: C#CC(C)CCC[CH2] + hydrogen atom, [H] | 424.5
- C-H: C#CC(C)[CH]CCC + hydrogen atom, [H] | 419.4
- C-H: C#CC(C)C[CH]CC + hydrogen atom, [H] | 415.7
- C-H: C#CC(C)CC[CH]C + hydrogen atom, [H] | 413.0
- C-C: C#CC([CH2])C + [CH2]CC | 378.4
- C-C: C#CC(C)CC[CH2] + methyl radical, [CH3] | 374.1
- C-C: C#CC(C)C[CH2] + ethyl radical, [CH2]C | 370.7
- C-H: C#C[C](C)CCCC + hydrogen atom, [H] | 363.5
- C-C: C#C[CH]CCCC + methyl radical, [CH3] | 327.8
- C-C: C#C[CH]C + [CH2]CCC | 324.6

C=CCNC=CC(F)F:

- C-H: C=CCNC=[C]C(F)F + hydrogen atom, [H] | 477.2
- C-H: [CH]=CCNC=CC(F)F + hydrogen atom, [H] | 468.6
- C-H: C=[C]CNC=CC(F)F + hydrogen atom, [H] | 455.6
- C-C: [CH]=CNCC=C + F[CH]F | 453.6
- C-H: C=CCN[C]=CC(F)F + hydrogen atom, [H] | 449.8
- C-F: C=CCNC=C[CH]F + fluorine atom, [F] | 440.7
- C-N: C=CC[NH] + [CH]=CC(F)F | 431.9
- C-H: C=CCNC=C[C](F)F + hydrogen atom, [H] | 386.2
- C-C: vinyl radical, [CH]=C + [CH2]NC=CC(F)F | 386.0
- N-H: C=CC[N]C=CC(F)F + hydrogen atom, [H] | 374.2
- C-H: C=C[CH]NC=CC(F)F + hydrogen atom, [H] | 332.4
- C-N: allyl radical, [CH2]C=C + [NH]C=CC(F)F | 251.1

CC(C)COCBr:

- C-H: [CH2]C(C)COCBr + hydrogen atom, [H] | 428.4
- C-H: C[C](C)COCBr + hydrogen atom, [H] | 408.7
- C-H: CC(C)[CH]OCBr + hydrogen atom, [H] | 406.9
- C-H: CC(C)CO[CH]Br + hydrogen atom, [H] | 405.2
- C-C: methyl radical, [CH3] + C[CH]COCBr | 375.3
- C-C: isopropyl radical, C[CH]C + [CH2]OCBr | 367.3
- C-O: CC(C)C[O] + [CH2]Br | 365.4
- C-O: [CH2]C(C)C + [O]CBr | 365.4
- C-Br: [CH2]OCC(C)C + bromine atom, [Br] | 290.9

O=C(CS)NO:

- C-H: O=C([CH]S)NO + hydrogen atom, [H] | 375.2
- S-H: O=C(C[S])NO + hydrogen atom, [H] | 365.1
- N-H: O=C(CS)[N]O + hydrogen atom, [H] | 362.0
- O-H: [O]NC(=O)CS + hydrogen atom, [H] | 331.5
- C-N: O=[C]CS + [NH]O | 329.8
- N-O: [NH]C(=O)CS + hydroxyl radical, [OH] | 298.7
- C-S: [CH2]C(=O)NO + sulfanyl radical, [SH] | 294.3

C=Cc1cc(C=O)on1:

- C-C: vinyl radical, [CH]=C + O=Cc1c[c]no1 | 513.1
- C-H: C=Cc1[c]c(C=O)on1 + hydrogen atom, [H] | 510.7
- C-H: [CH]=Cc1cc(C=O)on1 + hydrogen atom, [H] | 467.7
- C-H: C=[C]c1cc(C=O)on1 + hydrogen atom, [H] | 454.2
- C-C: C=Cc1c[c]on1 + formyl radical, [CH]=O | 427.4
- C-H: C=Cc1cc([C]=O)on1 + hydrogen atom, [H] | 386.8

O=C(CO)CC(O)F:

- C-F: O=C(CO)C[CH]O + fluorine atom, [F] | 490.0
- O-H: [O]CC(=O)CC(O)F + hydrogen atom, [H] | 453.6
- O-H: [O]C(F)CC(=O)CO + hydrogen atom, [H] | 450.5
- C-O: O=C(CO)C[CH]F + hydroxyl radical, [OH] | 445.6
- C-H: O=C(CO)C[C](O)F + hydrogen atom, [H] | 413.1
- C-H: O=C([CH]C(O)F)CO + hydrogen atom, [H] | 403.5
- C-O: [CH2]C(=O)CC(O)F + hydroxyl radical, [OH] | 373.8
- C-C: O=[C]CO + [CH2]C(O)F | 372.5
- C-C: [CH2]C(=O)CO + O[CH]F | 364.2
- C-C: O=[C]CC(O)F + [CH2]O | 351.9
- C-H: O=C([CH]O)CC(O)F + hydrogen atom, [H] | 333.5

CP(C)CC(F)C=O:

- C-F: CP(C)C[CH]C=O + fluorine atom, [F] | 417.8
- C-H: [CH2]P(C)CC(F)C=O + hydrogen atom, [H] | 408.3
- C-H: CP(C)[CH]C(F)C=O + hydrogen atom, [H] | 398.9
- C-H: CP(C)CC(F)[C]=O + hydrogen atom, [H] | 376.0
- C-H: CP(C)C[C](F)C=O + hydrogen atom, [H] | 351.6
- C-C: CP(C)C[CH]F + formyl radical, [CH]=O | 338.6
- C-C: [CH2]P(C)C + O=C[CH]F | 320.9
- C-P: methyl radical, [CH3] + C[P]CC(F)C=O | 314.7
- C-P: C[P]C + [CH2]C(F)C=O | 308.7